Bond lengths and angles, calculated (isolated molecules, atoms numbered as in the SMILES, hydrogens last)

CCC/C=C\N[N+](=O)[O-]

{"bond": "C1-C2", "length_angstrom": 1.522}
{"bond": "C2-C3", "length_angstrom": 1.533}
{"bond": "C3-C4", "length_angstrom": 1.498}
{"bond": "C4=C5", "length_angstrom": 1.335}
{"bond": "C5-N6", "length_angstrom": 1.401}
{"bond": "N6-N7", "length_angstrom": 1.374}
{"bond": "N7=O8", "length_angstrom": 1.216}
{"bond": "N7-O9", "length_angstrom": 1.221}

{"angle": "C1-C2-C3", "value_degrees": 112.6}
{"angle": "C2-C3-C4", "value_degrees": 112.8}
{"angle": "C3-C4-C5", "value_degrees": 126.4}
{"angle": "C4-C5-N6", "value_degrees": 123.0}
{"angle": "C5-N6-N7", "value_degrees": 120.0}
{"angle": "N6-N7-O8", "value_degrees": 118.0}
{"angle": "N6-N7-O9", "value_degrees": 115.2}
{"angle": "O8-N7-O9", "value_degrees": 126.9}

CCC/C=C\O[N+](=O)[O-]

{"bond": "C1-C2", "length_angstrom": 1.521}
{"bond": "C2-C3", "length_angstrom": 1.532}
{"bond": "C3-C4", "length_angstrom": 1.495}
{"bond": "C4=C5", "length_angstrom": 1.328}
{"bond": "C5-O6", "length_angstrom": 1.392}
{"bond": "O6-N7", "length_angstrom": 1.426}
{"bond": "N7=O8", "length_angstrom": 1.195}
{"bond": "N7-O9", "length_angstrom": 1.202}

{"angle": "C1-C2-C3", "value_degrees": 112.6}
{"angle": "C2-C3-C4", "value_degrees": 112.5}
{"angle": "C3-C4-C5", "value_degrees": 126.1}
{"angle": "C4-C5-O6", "value_degrees": 119.0}
{"angle": "C5-O6-N7", "value_degrees": 113.5}
{"angle": "O6-N7-O8", "value_degrees": 112.1}
{"angle": "O6-N7-O9", "value_degrees": 117.4}
{"angle": "O8-N7-O9", "value_degrees": 130.4}

CCC/C=C/c1ccc(F)cc1

{"bond": "C1-C2", "length_angstrom": 1.521}
{"bond": "C2-C3", "length_angstrom": 1.528}
{"bond": "C3-C4", "length_angstrom": 1.495}
{"bond": "C4=C5", "length_angstrom": 1.338}
{"bond": "C5-C6", "length_angstrom": 1.468}
{"bond": "C6:C7", "length_angstrom": 1.400}
{"bond": "C7:C8", "length_angstrom": 1.387}
{"bond": "C8:C9", "length_angstrom": 1.385}
{"bond": "C9-F10", "length_angstrom": 1.344}
{"bond": "C9:C11", "length_angstrom": 1.380}
{"bond": "C11:C12", "length_angstrom": 1.390}
{"bond": "C12:C6", "length_angstrom": 1.397}

{"angle": "C1-C2-C3", "value_degrees": 112.0}
{"angle": "C2-C3-C4", "value_degrees": 112.7}
{"angle": "C3-C4-C5", "value_degrees": 124.0}
{"angle": "C4-C5-C6", "value_degrees": 126.9}
{"angle": "C5-C6-C7", "value_degrees": 123.1}
{"angle": "C5-C6-C12", "value_degrees": 118.9}
{"angle": "C7-C6-C12", "value_degrees": 118.0}
{"angle": "C6-C7-C8", "value_degrees": 121.2}
{"angle": "C7-C8-C9", "value_degrees": 118.7}
{"angle": "C8-C9-F10", "value_degrees": 118.8}
{"angle": "C8-C9-C11", "value_degrees": 122.1}
{"angle": "F10-C9-C11", "value_degrees": 119.1}
{"angle": "C9-C11-C12", "value_degrees": 118.3}
{"angle": "C11-C12-C6", "value_degrees": 121.6}

CCC/C=C\c1ccc(F)cc1

{"bond": "C1-C2", "length_angstrom": 1.521}
{"bond": "C2-C3", "length_angstrom": 1.529}
{"bond": "C3-C4", "length_angstrom": 1.496}
{"bond": "C4=C5", "length_angstrom": 1.340}
{"bond": "C5-C6", "length_angstrom": 1.473}
{"bond": "C6:C7", "length_angstrom": 1.399}
{"bond": "C7:C8", "length_angstrom": 1.389}
{"bond": "C8:C9", "length_angstrom": 1.383}
{"bond": "C9-F10", "length_angstrom": 1.344}
{"bond": "C9:C11", "length_angstrom": 1.382}
{"bond": "C11:C12", "length_angstrom": 1.390}
{"bond": "C12:C6", "length_angstrom": 1.398}

{"angle": "C1-C2-C3", "value_degrees": 112.1}
{"angle": "C2-C3-C4", "value_degrees": 112.8}
{"angle": "C3-C4-C5", "value_degrees": 127.6}
{"angle": "C4-C5-C6", "value_degrees": 127.4}
{"angle": "C5-C6-C7", "value_degrees": 119.1}
{"angle": "C5-C6-C12", "value_degrees": 122.7}
{"angle": "C7-C6-C12", "value_degrees": 118.1}
{"angle": "C6-C7-C8", "value_degrees": 121.5}
{"angle": "C7-C8-C9", "value_degrees": 118.4}
{"angle": "C8-C9-F10", "value_degrees": 118.9}
{"angle": "C8-C9-C11", "value_degrees": 122.1}
{"angle": "F10-C9-C11", "value_degrees": 118.9}
{"angle": "C9-C11-C12", "value_degrees": 118.6}
{"angle": "C11-C12-C6", "value_degrees": 121.2}

CCC/C=C/c1ccc(OC)cc1

{"bond": "C1-C2", "length_angstrom": 1.522}
{"bond": "C2-C3", "length_angstrom": 1.531}
{"bond": "C3-C4", "length_angstrom": 1.496}
{"bond": "C4=C5", "length_angstrom": 1.338}
{"bond": "C5-C6", "length_angstrom": 1.466}
{"bond": "C6:C7", "length_angstrom": 1.404}
{"bond": "C7:C8", "length_angstrom": 1.380}
{"bond": "C8:C9", "length_angstrom": 1.399}
{"bond": "C9-O10", "length_angstrom": 1.360}
{"bond": "O10-C11", "length_angstrom": 1.413}
{"bond": "C9:C12", "length_angstrom": 1.389}
{"bond": "C12:C13", "length_angstrom": 1.395}
{"bond": "C13:C6", "length_angstrom": 1.392}

{"angle": "C1-C2-C3", "value_degrees": 112.7}
{"angle": "C2-C3-C4", "value_degrees": 112.6}
{"angle": "C3-C4-C5", "value_degrees": 124.2}
{"angle": "C4-C5-C6", "value_degrees": 127.1}
{"angle": "C5-C6-C7", "value_degrees": 123.3}
{"angle": "C5-C6-C13", "value_degrees": 119.2}
{"angle": "C7-C6-C13", "value_degrees": 117.4}
{"angle": "C6-C7-C8", "value_degrees": 121.2}
{"angle": "C7-C8-C9", "value_degrees": 120.3}
{"angle": "C8-C9-O10", "value_degrees": 115.7}
{"angle": "C8-C9-C12", "value_degrees": 119.6}
{"angle": "O10-C9-C12", "value_degrees": 124.7}
{"angle": "C9-O10-C11", "value_degrees": 116.8}
{"angle": "C9-C12-C13", "value_degrees": 119.3}

CN(C)/C=C/CC(F)(F)F

{"bond": "C1-N2", "length_angstrom": 1.444}
{"bond": "N2-C3", "length_angstrom": 1.450}
{"bond": "N2-C4", "length_angstrom": 1.380}
{"bond": "C4=C5", "length_angstrom": 1.342}
{"bond": "C5-C6", "length_angstrom": 1.495}
{"bond": "C6-C7", "length_angstrom": 1.508}
{"bond": "C7-F8", "length_angstrom": 1.341}
{"bond": "C7-F9", "length_angstrom": 1.340}
{"bond": "C7-F10", "length_angstrom": 1.337}

{"angle": "C1-N2-C3", "value_degrees": 114.4}
{"angle": "C1-N2-C4", "value_degrees": 116.7}
{"angle": "C3-N2-C4", "value_degrees": 115.6}
{"angle": "N2-C4-C5", "value_degrees": 127.2}
{"angle": "C4-C5-C6", "value_degrees": 121.4}
{"angle": "C5-C6-C7", "value_degrees": 113.0}
{"angle": "C6-C7-F8", "value_degrees": 111.2}
{"angle": "C6-C7-F9", "value_degrees": 111.9}
{"angle": "C6-C7-F10", "value_degrees": 112.3}
{"angle": "F8-C7-F9", "value_degrees": 107.0}
{"angle": "F8-C7-F10", "value_degrees": 107.0}
{"angle": "F9-C7-F10", "value_degrees": 107.2}